Calculated bonds broken and formed (isolated molecules, 298.15 K, bond dissociation enthalpies in kJ/mol, ±2 kJ/mol):

C=COC(C=C)CC#N + chlorine, ClCl -> C=COC(Cl)(C=C)CC#N + hydrogen chloride, Cl
Broken: C-H in C=COC(C=C)CC#N 351, Cl-Cl in chlorine, ClCl 242
Formed: C-Cl in C=COC(Cl)(C=C)CC#N 287, H-Cl in hydrogen chloride, Cl 431
ΔH = 593 - 718 = -125 kJ/mol